Effects of one substituent, calculated (isolated molecules, 298.15 K, from a machine-learned potential, ±0.5 kcal/mol)

**Bond dissociation enthalpy**

substituent: molecule | product | bond dissociation enthalpy (kcal/mol)
- fluoro: CS(=O)(=O)CC(=O)NCF | CS(=O)(=O)C[C]=O + [NH]CF | 100.6
- ethynyl: C#CCNC(=O)CS(C)(=O)=O | C#CC[NH] + CS(=O)(=O)C[C]=O | 101.8
- cyano: CS(=O)(=O)CC(=O)NCC#N | CS(=O)(=O)C[C]=O + N#CC[NH] | 101.9
- phenyl: CS(=O)(=O)CC(=O)NCc1ccccc1 | CS(=O)(=O)C[C]=O + [NH]Cc1ccccc1 | 103.8
- carboxy: CS(=O)(=O)CC(=O)NCC(=O)O | CS(=O)(=O)C[C]=O + [NH]CC(=O)O | 100.8
- tert-butyl: CC(C)(C)CNC(=O)CS(C)(=O)=O | CC(C)(C)C[NH] + CS(=O)(=O)C[C]=O | 102.5
- isopropyl: CC(C)CNC(=O)CS(C)(=O)=O | CC(C)C[NH] + CS(=O)(=O)C[C]=O | 102.7
- cyclopropyl: CS(=O)(=O)CC(=O)NCC1CC1 | CS(=O)(=O)C[C]=O + [NH]CC1CC1 | 102.8
- ethyl: CCCNC(=O)CS(C)(=O)=O | CCC[NH] + CS(=O)(=O)C[C]=O | 102.5
- methoxycarbonyl: COC(=O)CNC(=O)CS(C)(=O)=O | COC(=O)C[NH] + CS(=O)(=O)C[C]=O | 103.5
- formyl: CS(=O)(=O)CC(=O)NCC=O | CS(=O)(=O)C[C]=O + [NH]CC=O | 103.3
- nitro: CS(=O)(=O)CC(=O)NC[N+](=O)[O-] | CS(=O)(=O)C[C]=O + [NH]C[N+](=O)[O-] | 102.1

substituent: molecule | product | bond dissociation enthalpy (kcal/mol)
- ethyl: CCc1cccc(NC(=O)CN(C)C)c1 | CCc1cccc(NC(=O)[CH]N(C)C)c1 + [H] | 89.9
- acetyl: CC(=O)c1cccc(NC(=O)CN(C)C)c1 | CC(=O)c1cccc(NC(=O)[CH]N(C)C)c1 + [H] | 89.6
- nitro: CN(C)CC(=O)Nc1cccc([N+](=O)[O-])c1 | CN(C)[CH]C(=O)Nc1cccc([N+](=O)[O-])c1 + [H] | 89.5
- methyl: Cc1cccc(NC(=O)CN(C)C)c1 | Cc1cccc(NC(=O)[CH]N(C)C)c1 + [H] | 89.9
- methoxycarbonyl: COC(=O)c1cccc(NC(=O)CN(C)C)c1 | COC(=O)c1cccc(NC(=O)[CH]N(C)C)c1 + [H] | 89.8
- carbamoyl: CN(C)CC(=O)Nc1cccc(C(N)=O)c1 | CN(C)[CH]C(=O)Nc1cccc(C(N)=O)c1 + [H] | 89.5
- tert-butyl: CN(C)CC(=O)Nc1cccc(C(C)(C)C)c1 | CN(C)[CH]C(=O)Nc1cccc(C(C)(C)C)c1 + [H] | 89.9
- methylsulfonyl: CN(C)CC(=O)Nc1cccc(S(C)(=O)=O)c1 | CN(C)[CH]C(=O)Nc1cccc(S(C)(=O)=O)c1 + [H] | 89.7
- fluoro: CN(C)CC(=O)Nc1cccc(F)c1 | CN(C)[CH]C(=O)Nc1cccc(F)c1 + [H] | 89.8
- acetoxy: CC(=O)Oc1cccc(NC(=O)CN(C)C)c1 | CC(=O)Oc1cccc(NC(=O)[CH]N(C)C)c1 + [H] | 90.0
- methylthio: CSc1cccc(NC(=O)CN(C)C)c1 | CSc1cccc(NC(=O)[CH]N(C)C)c1 + [H] | 89.8
- bromo: CN(C)CC(=O)Nc1cccc(Br)c1 | CN(C)[CH]C(=O)Nc1cccc(Br)c1 + [H] | 89.7

**Deprotonation enthalpy**

substituent: molecule | product | deprotonation enthalpy (kcal/mol)
- carbamoyl: NC(=O)c1cc(CC(=O)O)n[nH]1 | NC(=O)c1cc(CC(=O)O)n[n-]1 | 323.9
- dihydroxyboryl: O=C(O)Cc1cc(B(O)O)[nH]n1 | O=C(O)Cc1cc(B(O)O)[n-]n1 | 328.0
- 4-fluorophenyl: O=C(O)Cc1cc(-c2ccc(F)cc2)[nH]n1 | O=C(O)Cc1cc(-c2ccc(F)cc2)[n-]n1 | 326.3
- trifluoromethoxy: O=C(O)Cc1cc(OC(F)(F)F)[nH]n1 | O=C(O)Cc1cc(OC(F)(F)F)[n-]n1 | 321.4
- trimethylsilyl: C[Si](C)(C)c1cc(CC(=O)O)n[nH]1 | C[Si](C)(C)c1cc(CC(=O)O)n[n-]1 | 333.1
- isopropyl: CC(C)c1cc(CC(=O)O)n[nH]1 | CC(C)c1cc(CC(=O)O)n[n-]1 | 333.8
- H: O=C(O)Cc1cc[nH]n1 | O=C(O)Cc1cc[n-]n1 | 333.5
- dimethylphosphino: CP(C)c1cc(CC(=O)O)n[nH]1 | CP(C)c1cc(CC(=O)O)n[n-]1 | 331.6
- propargyl: C#CCc1cc(CC(=O)O)n[nH]1 | C#CCc1cc(CC(=O)O)n[n-]1 | 331.5
- 2-hydroxyethyl: O=C(O)Cc1cc(CCO)[nH]n1 | O=C(O)Cc1cc(CCO)[n-]n1 | 327.7
- aminomethyl: NCc1cc(CC(=O)O)n[nH]1 | NCc1cc(CC(=O)O)n[n-]1 | 333.1
- fluoromethyl: O=C(O)Cc1cc(CF)[nH]n1 | O=C(O)Cc1cc(CF)[n-]n1 | 328.0